Acidities, computed (gas phase, 298.15 K, ±1.9 kJ/mol)

CC(C)CC(CO)CCO

ion formed: atom, deprotonation enthalpy (kJ/mol)
CC(C)CC(CO)CC[O-]: O, 1485
CC(C)CC(C[O-])CCO: O, 1494

CC#CCO

CC#CC[O-]: O, 1567

CC(=O)c1cccc(OCO)c1

[CH2-]C(=O)c1cccc(OCO)c1: C, 1499

C[N+]([O-])=CN

C[N+]([O-])=C[NH-]: N, 1511

NC(=O)CC(=O)CF

NC(=O)[CH-]C(=O)CF: C, 1397
NC(=O)CC(=O)[CH-]F: C, 1453
[NH-]C(=O)CC(=O)CF: N, 1460